## Conformers, computed (gas phase, atoms numbered as in the SMILES, hydrogens last, ±0.1 kcal/mol)

### C#Cc1cc(C[C@H](Br)[C@@]2(O)CCNCN2)cc(C(F)F)c1C

| conformer | shape | energy above the lowest (kcal/mol) |
| --- | --- | --- |
| 1 | C4-C5-C6-C7 67°; C5-C6-C7-Br8 -170°; C6-C7-C9-O10 44°; C7-C9-O10-H28 -172°; C16-C17-C18-F19 -114°; C7 on C9 axial; O10 on C9 equatorial | 0.00 |
| 2 | C4-C5-C6-C7 -116°; C5-C6-C7-Br8 -171°; C6-C7-C9-O10 169°; C7-C9-O10-H28 -61°; C16-C17-C18-F19 109°; C7 on C9 equatorial; O10 on C9 axial | 0.50 |
| 3 | C4-C5-C6-C7 -76°; C5-C6-C7-Br8 -69°; C6-C7-C9-O10 -60°; C7-C9-O10-H28 -96°; C16-C17-C18-F19 4° | 1.26 |
| 4 | C4-C5-C6-C7 -76°; C5-C6-C7-Br8 -71°; C6-C7-C9-O10 -60°; C7-C9-O10-H28 -84°; C16-C17-C18-F19 117° | 2.52 |
| 5 | C4-C5-C6-C7 -80°; C5-C6-C7-Br8 69°; C6-C7-C9-O10 -168°; C7-C9-O10-H28 -81°; C16-C17-C18-F19 -109° | 2.95 |

### C#Cc1cc(C[C@H](C=O)[C@H](C)c2cc[nH]c2)ccn1

| conformer | shape | energy above the lowest (kcal/mol) |
| --- | --- | --- |
| 1 | C4-C5-C6-C7 94°; C5-C6-C7-C8 -82°; C6-C7-C8-O9 -8°; C6-C7-C10-C11 59°; C7-C10-C12-C13 -59° | 0.00 |
| 2 | C4-C5-C6-C7 -123°; C5-C6-C7-C8 -173°; C6-C7-C8-O9 -130°; C6-C7-C10-C11 47°; C7-C10-C12-C13 -65° | 0.73 |
| 3 | C4-C5-C6-C7 -119°; C5-C6-C7-C8 -176°; C6-C7-C8-O9 140°; C6-C7-C10-C11 -172°; C7-C10-C12-C13 73° | 0.99 |
| 4 | C4-C5-C6-C7 -103°; C5-C6-C7-C8 -173°; C6-C7-C8-O9 -5°; C6-C7-C10-C11 -176°; C7-C10-C12-C13 -134° | 1.00 |
| 5 | C4-C5-C6-C7 63°; C5-C6-C7-C8 -174°; C6-C7-C8-O9 0°; C6-C7-C10-C11 -177°; C7-C10-C12-C13 60° | 1.01 |

### C#Cc1cc(C[C@H](C=O)[C@@H](C)c2cc[nH]c2)ccn1

| conformer | shape | energy above the lowest (kcal/mol) |
| --- | --- | --- |
| 1 | C4-C5-C6-C7 -119°; C5-C6-C7-C8 -155°; C6-C7-C8-O9 -109°; C6-C7-C10-C11 -174°; C7-C10-C12-C13 -66° | 0.00 |
| 2 | C4-C5-C6-C7 -82°; C5-C6-C7-C8 -70°; C6-C7-C8-O9 -31°; C6-C7-C10-C11 175°; C7-C10-C12-C13 -62° | 0.48 |
| 3 | C4-C5-C6-C7 -85°; C5-C6-C7-C8 -75°; C6-C7-C8-O9 -17°; C6-C7-C10-C11 58°; C7-C10-C12-C13 61° | 0.55 |
| 4 | C4-C5-C6-C7 -73°; C5-C6-C7-C8 -65°; C6-C7-C8-O9 121°; C6-C7-C10-C11 180°; C7-C10-C12-C13 -61° | 1.24 |
| 5 | C4-C5-C6-C7 -108°; C5-C6-C7-C8 -175°; C6-C7-C8-O9 -4°; C6-C7-C10-C11 64°; C7-C10-C12-C13 -90° | 1.27 |

### C#Cc1cc(CC)nc(NC(C)=O)c1

| conformer | shape | energy above the lowest (kcal/mol) |
| --- | --- | --- |
| 1 | C4-C5-C6-C7 -108°; N8-C9-N10-C11 -179°; C9-N10-C11-C12 -178° | 0.00 |
| 2 | C4-C5-C6-C7 -43°; N8-C9-N10-C11 -179°; C9-N10-C11-C12 179° | 1.00 |
| 3 | C4-C5-C6-C7 -112°; N8-C9-N10-C11 2°; C9-N10-C11-C12 0° | 3.46 |
| 4 | C4-C5-C6-C7 178°; N8-C9-N10-C11 0°; C9-N10-C11-C12 0° | 4.36 |

### C#Cc1cc(CCCc2nccnn2)ccn1

| conformer | shape | energy above the lowest (kcal/mol) |
| --- | --- | --- |
| 1 | C4-C5-C6-C7 -112°; C5-C6-C7-C8 78°; C6-C7-C8-C9 -61°; C7-C8-C9-N10 -56° | 0.00 |
| 2 | C4-C5-C6-C7 -57°; C5-C6-C7-C8 -57°; C6-C7-C8-C9 78°; C7-C8-C9-N10 -119° | 0.48 |
| 3 | C4-C5-C6-C7 -125°; C5-C6-C7-C8 62°; C6-C7-C8-C9 -74°; C7-C8-C9-N10 113° | 0.58 |
| 4 | C4-C5-C6-C7 -82°; C5-C6-C7-C8 -68°; C6-C7-C8-C9 -67°; C7-C8-C9-N10 -76° | 1.02 |
| 5 | C4-C5-C6-C7 -97°; C5-C6-C7-C8 68°; C6-C7-C8-C9 68°; C7-C8-C9-N10 76° | 1.30 |

### C#Cc1cc(CCO)c(F)c(SC)c1

| conformer | shape | energy above the lowest (kcal/mol) |
| --- | --- | --- |
| 1 | C4-C5-C6-C7 96°; C5-C6-C7-O8 -63°; C6-C7-O8-H21 66°; C9-C11-S12-C13 -60° | 0.00 |
| 2 | C4-C5-C6-C7 -99°; C5-C6-C7-O8 63°; C6-C7-O8-H21 -62°; C9-C11-S12-C13 -62° | 0.05 |
| 3 | C4-C5-C6-C7 -99°; C5-C6-C7-O8 179°; C6-C7-O8-H21 178°; C9-C11-S12-C13 60° | 0.92 |
| 4 | C4-C5-C6-C7 -102°; C5-C6-C7-O8 61°; C6-C7-O8-H21 69°; C9-C11-S12-C13 -62° | 1.38 |